## Calculated geometry (isolated molecules, Å, at the energy minimum)

### C=C[C@@H](Br)N/C=C\C1CCC1, C9H14BrN

Rotational constants (GHz): 1.372, 0.359, 0.308

25
C9H14BrN
H 0.6023 -0.6423 -0.6644
H 0.7168 -2.8215 -0.0460
H -3.1008 1.9688 -0.9448
C 1.1654 0.9166 0.5202
C 1.6614 -3.1329 -0.4688
C 0.0340 1.6222 0.4250
C -1.9163 -0.0348 0.3854
C -2.4308 2.0015 -0.0877
H -0.9137 0.9588 -1.3718
H -3.9237 0.7555 1.0731
C 2.5946 -0.8251 -0.3442
Br 3.3800 0.1322 -1.9887
H -2.4352 -0.6687 -0.3335
H 3.3183 -0.5248 0.4070
H 1.7785 -4.1766 -0.7186
H -0.0022 2.5868 0.9128
H 3.6074 -2.6162 -1.0670
C 2.6643 -2.2776 -0.6625
H 2.0287 1.2882 1.0545
C -1.1705 1.1370 -0.3242
N 1.3243 -0.3610 -0.0178
H -2.2676 3.0393 0.1978
H -2.5186 1.3205 1.9926
H -1.3287 -0.6539 1.0611
C -2.8681 1.0082 1.0104

### C=C[C@@H](O)N/C=C/c1ccc(C#N)cc1, C12H12N2O

Rotational constants (GHz): 2.968, 0.188, 0.180

27
C12H12N2O
H -1.5891 3.6699 2.3747
C -1.3972 1.8700 -1.0276
H -2.7481 3.3790 -1.7368
C -2.2715 3.6457 0.3390
C -1.5408 3.1566 1.4253
H -1.3427 1.3710 -1.9860
O 0.4194 -2.9467 -1.0423
C -0.6696 1.3552 0.0529
H 3.2819 -5.3960 -0.5990
H 1.5208 -5.0425 -1.0619
C 1.6013 -2.3515 -0.5461
C 2.6643 -3.3997 -0.4281
C 0.1303 0.1487 -0.1442
C -0.7472 2.0330 1.2782
C 2.4767 -4.6853 -0.7105
H -0.1657 1.6937 2.1236
C 0.6115 -0.6113 0.8596
H 1.9407 -1.5705 -1.2345
H 0.3224 -0.1242 -1.1752
C -3.0895 4.8119 0.4891
H 3.6226 -3.0355 -0.0804
N 1.4212 -1.7198 0.7371
H -0.2733 -2.2810 -1.0216
C -2.1904 2.9978 -0.8938
H 0.3822 -0.3582 1.8863
H 1.3825 -2.3642 1.5100
N -3.7528 5.7540 0.6120

### C=C[C@@H](O)N/C=C\c1ccc(C#N)cc1, C12H12N2O

Rotational constants (GHz): 1.203, 0.251, 0.223

27
C12H12N2O
H -2.5728 1.2570 3.6615
C 0.1702 -2.6712 -2.5523
H -3.8735 2.2418 2.7799
N -0.0801 1.4877 0.7890
H -2.1861 3.0890 1.2321
C -0.5508 -1.4935 -2.3555
C 1.2832 -0.5710 -1.0592
C 1.9017 0.4909 -0.2670
C -2.8406 1.9400 2.8701
H -0.6374 0.6879 0.5223
N -0.8631 -4.6211 -3.9115
C 0.0038 -0.4560 -1.6203
O -0.2723 1.1259 3.1412
C 1.4583 -2.7934 -2.0238
H -0.5464 0.4693 -1.5233
H 2.0190 -3.7022 -2.1877
H 0.1333 2.9270 2.2223
H 1.8755 2.1020 1.0674
H 0.6549 0.8776 3.1509
C -0.4021 -3.7485 -3.3046
H -1.5356 -1.3921 -2.7877
C -0.4731 2.0274 2.0706
C 2.0024 -1.7520 -1.2937
H 2.9800 0.5574 -0.3047
C -1.9229 2.4028 2.0266
H 2.9985 -1.8507 -0.8839
C 1.2760 1.3680 0.5411

### Brc1cccc2cc[nH]c12, C8H6BrN

Rotational constants (GHz): 1.734, 0.739, 0.518

16
C8H6BrN
H 0.9267 -2.7107 -2.0139
C -0.0878 -0.6374 0.2635
C -0.7441 1.1502 1.7055
C 0.7769 -0.5065 -1.8402
H 0.4343 2.3730 -1.2562
H -0.4836 3.1249 0.9090
C -0.6042 -0.2032 1.4803
C 0.2949 0.2780 -0.7416
H -0.0315 -2.7416 0.3159
C 0.1486 1.6516 -0.5038
C 0.6711 -1.8177 -1.4715
C -0.3658 2.0696 0.7096
N 0.1483 -1.9011 -0.2008
H -1.1437 1.4984 2.6464
Br -1.0928 -1.4829 2.7784
H 1.1529 -0.1445 -2.7806

### COCNC(=O)C[SiH3], C4H11NO2Si

Rotational constants (GHz): 2.620, 0.977, 0.812

19
C4H11NO2Si
N 0.0838 -0.8915 -0.7022
C -0.5172 -2.1636 1.8508
C -0.7581 0.0968 -1.1495
H -0.5318 1.2933 0.6338
H 0.1981 -2.9910 1.8147
H 1.4308 0.0810 0.5483
H -0.9920 -2.1446 2.8263
C -0.6950 1.4189 -0.4361
Si 0.6359 2.5349 -1.1593
H 0.6355 3.8213 -0.4381
O -1.4797 -0.0933 -2.1101
H 1.5870 -1.6814 0.4339
O 0.1418 -0.9233 1.6884
H -0.0191 -1.7619 -1.1962
H -1.6560 1.9071 -0.5881
H 0.3773 2.7639 -2.5904
H 1.9606 1.8998 -1.0021
H -1.2791 -2.3147 1.0838
C 0.8772 -0.8519 0.4924

### CCBCP(C)C, C5H14BP

Rotational constants (GHz): 3.610, 1.189, 1.117

21
C5H14BP
C -0.6736 -1.8552 -0.4335
H -1.2451 -0.5699 -2.0924
H -1.6633 1.1347 -0.4537
C -1.1201 1.4251 0.4447
C 1.3286 1.8240 1.7416
H -0.1173 -1.8388 -2.5332
H 0.7010 -1.2237 1.3859
H -1.2695 0.6665 1.2142
H 2.3442 0.1022 -0.2339
B 0.4794 -1.0260 0.2253
H 2.4120 1.9255 1.6938
H 0.9308 2.7157 2.2259
C 1.2886 0.0713 -0.5113
H -0.4289 -2.9119 -0.2656
C -0.9806 -1.6118 -1.9079
H -1.5478 2.3622 0.8002
H 1.0783 0.9516 2.3431
H 1.2151 0.0459 -1.5977
H -1.5738 -1.7062 0.1761
H -1.8102 -2.2261 -2.2564
P 0.6524 1.7448 0.0345